## Effects of one substituent (computed, isolated molecules, 298.15 K, ±2 kJ/mol)

### Bond dissociation enthalpy

substituent: molecule, product, bond dissociation enthalpy (kJ/mol)
amino: Nc1cccc(C(=O)NCS)c1, Nc1c[c]cc(C(=O)NCS)c1 + [H], 471.7
ethyl: CCc1cccc(C(=O)NCS)c1, CCc1c[c]cc(C(=O)NCS)c1 + [H], 471.8
methyl: Cc1cccc(C(=O)NCS)c1, Cc1c[c]cc(C(=O)NCS)c1 + [H], 471.9
vinyl: C=Cc1cccc(C(=O)NCS)c1, C=Cc1c[c]cc(C(=O)NCS)c1 + [H], 472.4
mercapto: O=C(NCS)c1cccc(S)c1, O=C(NCS)c1c[c]cc(S)c1 + [H], 472.7
hydroxy: O=C(NCS)c1cccc(O)c1, O=C(NCS)c1c[c]cc(O)c1 + [H], 472.8
acetamido: CC(=O)Nc1cccc(C(=O)NCS)c1, CC(=O)Nc1c[c]cc(C(=O)NCS)c1 + [H], 472.8
acetoxy: CC(=O)Oc1cccc(C(=O)NCS)c1, CC(=O)Oc1c[c]cc(C(=O)NCS)c1 + [H], 473.4
ethynyl: C#Cc1cccc(C(=O)NCS)c1, C#Cc1c[c]cc(C(=O)NCS)c1 + [H], 473.4
formyl: O=Cc1cccc(C(=O)NCS)c1, O=Cc1c[c]cc(C(=O)NCS)c1 + [H], 474.1
carboxy: O=C(O)c1cccc(C(=O)NCS)c1, O=C(O)c1c[c]cc(C(=O)NCS)c1 + [H], 474.2
nitro: O=C(NCS)c1cccc([N+](=O)[O-])c1, O=C(NCS)c1c[c]cc([N+](=O)[O-])c1 + [H], 475.9

amino: CC(N)c1ccccc1, CC(N)c1c[c]ccc1 + [H], 469.8
dimethylamino: CC(c1ccccc1)N(C)C, CC(c1c[c]ccc1)N(C)C + [H], 469.9
benzyl: CC(Cc1ccccc1)c1ccccc1, CC(Cc1ccccc1)c1c[c]ccc1 + [H], 470.1
aminomethyl: CC(CN)c1ccccc1, CC(CN)c1c[c]ccc1 + [H], 470.1
allyl: C=CCC(C)c1ccccc1, C=CCC(C)c1c[c]ccc1 + [H], 470.2
carboxymethyl: CC(CC(=O)O)c1ccccc1, CC(CC(=O)O)c1c[c]ccc1 + [H], 470.6
propargyl: C#CCC(C)c1ccccc1, C#CCC(C)c1c[c]ccc1 + [H], 470.8
acetoxy: CC(=O)OC(C)c1ccccc1, CC(=O)OC(C)c1c[c]ccc1 + [H], 471.1
chloromethyl: CC(CCl)c1ccccc1, CC(CCl)c1c[c]ccc1 + [H], 471.1
methoxycarbonyl: COC(=O)C(C)c1ccccc1, COC(=O)C(C)c1c[c]ccc1 + [H], 471.1
4-nitrophenyl: CC(c1ccccc1)c1ccc([N+](=O)[O-])cc1, CC(c1c[c]ccc1)c1ccc([N+](=O)[O-])cc1 + [H], 471.1
2-hydroxyethyl: CC(CCO)c1ccccc1, CC(CCO)c1c[c]ccc1 + [H], 471.5

### Proton affinity

substituent: molecule, product, proton affinity (kJ/mol)
cyanomethyl: C#CCC(O)(C#N)CCC#N, C#CCC(O)(C#[NH+])CCC#N, 789.4
H: C#CCC(C)(O)C#N, C#CCC(C)(O)C#[NH+], 793.6
hydroxy: C#CCC(O)(C#N)CO, C#CCC(O)(C#[NH+])CO, 796.8
formyl: C#CCC(O)(C#N)CC=O, C#CCC(O)(C#[NH+])CC=O, 800.7
fluoromethyl: C#CCC(O)(C#N)CCF, C#CCC(O)(C#[NH+])CCF, 801.9
acetoxy: C#CCC(O)(C#N)COC(C)=O, C#CCC(O)(C#[NH+])COC(C)=O, 804.1
cyclobutyl: C#CCC(O)(C#N)CC1CCC1, C#CCC(O)(C#[NH+])CC1CCC1, 806.7